Computed binding of pairs of molecules (gas phase, best geometry found, against the relaxed molecules far apart, machine-learned potential, ±0.004 eV)

pair	energy gained on contact (eV)	closest contact
CSCC(=O)O with CNC(C)=O	0.262	O···H 2.51 Å
C=C(C)[N+](=O)[O-] with CC(C)=O	0.272	H···O 2.58 Å